Calculated electron affinities of radicals (gas phase, 298.15 K, ±3 kJ/mol):

| radical | anion | electron affinity (kJ/mol) |
| --- | --- | --- |
| CC(=O)C1CC(c2ccccc2)C[CH]C1=O | CC(=O)C1CC(c2ccccc2)C[CH-]C1=O | 207 |
| [CH2]C(=O)C1CC(c2ccccc2)CCC1=O | [CH2-]C(=O)C1CC(c2ccccc2)CCC1=O | 230 |
| CC(=O)[C]1CC(c2ccccc2)CCC1=O | CC(=O)[C-]1CC(c2ccccc2)CCC1=O | 263 |